## Bond lengths and angles of Nc1c(Sc2nncc(OC(=O)C/C=N/O)n2)noc1[N+](=O)[O-], computed (gas phase, atoms numbered as in the SMILES, hydrogens last)

| bond | length (Å) |
| --- | --- |
| N1-C2 | 1.353 |
| C2:C3 | 1.432 |
| C3-S4 | 1.749 |
| S4-C5 | 1.764 |
| C5:N6 | 1.328 |
| N6:N7 | 1.334 |
| N7:C8 | 1.323 |
| C8:C9 | 1.399 |
| C9-O10 | 1.350 |
| O10-C11 | 1.406 |
| C11=O12 | 1.188 |
| C11-C13 | 1.500 |
| C13-C14 | 1.493 |
| C14=N15 | 1.273 |
| N15-O16 | 1.383 |
| C9:N17 | 1.309 |
| C3:N18 | 1.313 |
| N18:O19 | 1.375 |
| O19:C20 | 1.350 |
| C20-N21 | 1.407 |
| N21=O22 | 1.225 |
| N21-O23 | 1.232 |
| C20:C2 | 1.364 |
| N17:C5 | 1.335 |
| N1-H24 | 1.006 |
| N1-H25 | 1.007 |
| C8-H26 | 1.079 |
| C13-H27 | 1.091 |
| C13-H28 | 1.091 |
| C14-H29 | 1.085 |
| O16-H30 | 0.966 |

| angle | value (degrees) |
| --- | --- |
| N1-C2-C3 | 128.0 |
| N1-C2-C20 | 130.7 |
| C3-C2-C20 | 101.2 |
| C2-C3-S4 | 127.9 |
| C2-C3-N18 | 112.2 |
| S4-C3-N18 | 119.9 |
| C3-S4-C5 | 98.6 |
| S4-C5-N6 | 114.1 |
| S4-C5-N17 | 118.8 |
| N6-C5-N17 | 127.1 |
| C5-N6-N7 | 117.2 |
| N6-N7-C8 | 119.5 |
| N7-C8-C9 | 120.2 |
| C8-C9-O10 | 119.9 |